**Vibrations (calculated, isolated molecules, harmonic)**

NC(=O)[C@]12CC[C@H]1CCS[C@@H]2Sc1cccc2cnncc12, C16H17N3OS2:

Vibrational wavenumbers, cm⁻¹: 22, 39, 61, 89, 111, 131, 137, 148, 174, 182, 193, 227, 240, 257, 296, 320, 341, 380, 384, 393, 418, 419, 449, 452, 458, 521, 537, 550, 567, 602, 624, 629, 662, 682, 689, 716, 736, 768, 780, 810, 817, 823, 830, 864, 873, 920, 926, 939, 950, 952, 954, 970, 974, 1004, 1014, 1022, 1030, 1078, 1084, 1100, 1132, 1142, 1166, 1171, 1200, 1216, 1222, 1224, 1239, 1252, 1254, 1267, 1282, 1289, 1304, 1313, 1331, 1335, 1373, 1394, 1396, 1411, 1448, 1459, 1470, 1480, 1495, 1496, 1513, 1596, 1617, 1626, 1651, 1744, 3024, 3028, 3043, 3054, 3063, 3074, 3080, 3112, 3122, 3148, 3162, 3184, 3189, 3204, 3218, 3524, 3680
Zero-point energy: 811.9 kJ/mol
Entropy at 298.15 K (vibrations below 60 cm^-1 counted as 60): 579.9 J/(mol K)
Rotational constants (GHz): 0.449, 0.212, 0.178

NC(=O)[C@]12CC[C@@H]1CCS[C@@H]2Sc1cccc2cnncc12, C16H17N3OS2:

Vibrational wavenumbers, cm⁻¹: 15, 37, 52, 72, 91, 124, 136, 163, 174, 196, 210, 228, 238, 280, 298, 332, 352, 371, 400, 418, 427, 434, 451, 467, 496, 522, 533, 551, 555, 559, 623, 639, 656, 665, 692, 717, 760, 772, 777, 795, 812, 817, 829, 865, 873, 903, 924, 934, 947, 953, 966, 974, 987, 1002, 1015, 1030, 1035, 1076, 1098, 1113, 1134, 1162, 1167, 1178, 1180, 1206, 1222, 1227, 1236, 1240, 1257, 1270, 1283, 1289, 1307, 1314, 1321, 1333, 1343, 1396, 1398, 1443, 1448, 1459, 1474, 1479, 1496, 1496, 1510, 1597, 1618, 1624, 1652, 1734, 2977, 3045, 3050, 3054, 3068, 3076, 3104, 3117, 3138, 3164, 3173, 3174, 3186, 3202, 3214, 3504, 3664
Zero-point energy: 812.4 kJ/mol
Entropy at 298.15 K (vibrations below 60 cm^-1 counted as 60): 580.5 J/(mol K)
Rotational constants (GHz): 0.430, 0.195, 0.176

O=C(C(=O)c1cccs1)c1ccc([N+](=O)[O-])cc1, C12H7NO4S:

Vibrational wavenumbers, cm⁻¹: 18, 27, 45, 53, 80, 118, 150, 159, 197, 221, 251, 291, 352, 372, 414, 437, 463, 491, 518, 544, 575, 634, 658, 684, 693, 731, 740, 755, 763, 785, 827, 856, 869, 871, 884, 897, 936, 994, 1009, 1029, 1037, 1085, 1103, 1122, 1132, 1198, 1235, 1266, 1325, 1343, 1350, 1385, 1391, 1438, 1454, 1529, 1557, 1589, 1646, 1652, 1704, 1733, 3212, 3222, 3225, 3238, 3240, 3240, 3252
Zero-point energy: 444.4 kJ/mol
Entropy at 298.15 K (vibrations below 60 cm^-1 counted as 60): 524.9 J/(mol K)
Rotational constants (GHz): 1.157, 0.153, 0.145

CN(C)[C@H]1NCN[C@H]2CCCC[C@]21C(N)=O, C11H22N4O:

Vibrational wavenumbers, cm⁻¹: 60, 79, 102, 137, 174, 180, 193, 216, 245, 275, 282, 302, 325, 342, 348, 369, 390, 412, 448, 472, 504, 521, 545, 579, 626, 638, 676, 682, 720, 751, 784, 825, 848, 869, 872, 892, 921, 954, 985, 993, 1033, 1054, 1065, 1076, 1084, 1106, 1109, 1118, 1127, 1141, 1157, 1175, 1187, 1194, 1199, 1236, 1249, 1278, 1301, 1307, 1309, 1339, 1356, 1365, 1376, 1379, 1386, 1389, 1395, 1402, 1416, 1438, 1471, 1479, 1485, 1490, 1495, 1497, 1501, 1508, 1513, 1515, 1517, 1534, 1622, 1745, 2989, 2996, 3004, 3009, 3016, 3028, 3042, 3048, 3060, 3076, 3078, 3082, 3088, 3095, 3110, 3120, 3121, 3142, 3461, 3504, 3516, 3652
Zero-point energy: 902.5 kJ/mol
Entropy at 298.15 K (vibrations below 60 cm^-1 counted as 60): 499.3 J/(mol K)
Rotational constants (GHz): 0.751, 0.502, 0.413

CN(C)[C@H]1NCN[C@@H]2CCCC[C@]21C(N)=O, C11H22N4O:

Vibrational wavenumbers, cm⁻¹: 52, 94, 115, 152, 157, 171, 199, 235, 240, 271, 284, 292, 314, 334, 340, 381, 395, 415, 444, 455, 473, 495, 522, 533, 598, 628, 664, 707, 714, 785, 812, 839, 844, 868, 898, 915, 932, 943, 974, 983, 1028, 1053, 1070, 1084, 1096, 1115, 1120, 1126, 1133, 1141, 1166, 1178, 1184, 1195, 1209, 1237, 1256, 1281, 1300, 1302, 1313, 1328, 1352, 1359, 1372, 1373, 1382, 1390, 1397, 1419, 1429, 1446, 1450, 1474, 1483, 1492, 1496, 1498, 1499, 1506, 1512, 1516, 1521, 1529, 1613, 1737, 2916, 2933, 2942, 2949, 3018, 3026, 3030, 3036, 3048, 3074, 3074, 3083, 3091, 3094, 3103, 3142, 3166, 3169, 3462, 3519, 3525, 3685
Zero-point energy: 901.5 kJ/mol
Entropy at 298.15 K (vibrations below 60 cm^-1 counted as 60): 498.4 J/(mol K)
Rotational constants (GHz): 0.726, 0.508, 0.429

CN(C)[C@H]1NCN[C@@H]2CCCC[C@@]21C(N)=O, C11H22N4O:

Vibrational wavenumbers, cm⁻¹: 65, 100, 118, 154, 186, 195, 213, 237, 248, 258, 284, 311, 343, 351, 356, 377, 386, 420, 459, 480, 491, 528, 564, 573, 589, 618, 635, 692, 706, 721, 776, 802, 838, 853, 868, 887, 928, 948, 964, 994, 1007, 1044, 1061, 1071, 1077, 1097, 1108, 1119, 1126, 1147, 1158, 1175, 1185, 1196, 1215, 1233, 1237, 1277, 1292, 1308, 1313, 1339, 1350, 1367, 1371, 1379, 1385, 1389, 1394, 1411, 1421, 1450, 1477, 1481, 1484, 1489, 1490, 1494, 1503, 1503, 1510, 1512, 1523, 1525, 1631, 1742, 2962, 2967, 2994, 3016, 3024, 3042, 3048, 3050, 3053, 3076, 3085, 3087, 3088, 3094, 3104, 3113, 3150, 3164, 3526, 3527, 3565, 3661
Zero-point energy: 903.0 kJ/mol
Entropy at 298.15 K (vibrations below 60 cm^-1 counted as 60): 491.9 J/(mol K)
Rotational constants (GHz): 0.786, 0.529, 0.402